Calculated positions (Å), molecules relaxed and distorted. Atoms in the order of the SMILES, hydrogens last

## C=C[C@@H](O)C[C@H](C=C)[S@](C)=O

8629 meV higher:
atom x y z
C1 0.973 -3.768 1.053
C2 0.759 -3.117 0.095
C3 0.843 -1.524 0.088
O4 1.749 -1.097 -0.859
C5 -0.607 -0.863 -0.312
C6 -0.289 0.724 -0.547
C7 -0.370 1.274 0.799
C8 0.760 2.052 1.343
S9 -1.866 1.371 -1.340
C10 -1.429 2.948 -1.441
O11 -2.912 1.018 -0.426
H12 1.012 -3.205 2.179
H13 0.740 -4.737 1.099
H14 0.544 -3.410 -0.764
H15 0.902 -1.120 1.172
H16 2.579 -1.505 -0.421
H17 -0.512 -1.382 -1.219
H18 -1.080 -1.111 0.382
H19 0.599 0.954 -0.989
H20 -1.070 1.170 1.555
H21 0.771 2.414 2.087
H22 1.763 2.076 0.738
H23 -0.587 3.220 -2.111
H24 -1.463 3.370 -0.495
H25 -2.315 3.392 -1.899

Relaxed:
atom x y z
C1 0.854 -3.679 1.274
C2 0.727 -2.953 0.165
C3 0.830 -1.461 0.139
O4 1.904 -1.045 -0.708
C5 -0.427 -0.825 -0.428
C6 -0.316 0.697 -0.503
C7 -0.224 1.331 0.843
C8 0.833 2.026 1.264
S9 -1.814 1.265 -1.389
C10 -1.440 3.019 -1.398
O11 -2.961 1.077 -0.464
H12 1.038 -3.207 2.231
H13 0.770 -4.756 1.258
H14 0.547 -3.433 -0.791
H15 0.999 -1.093 1.156
H16 2.697 -1.502 -0.421
H17 -0.597 -1.228 -1.430
H18 -1.283 -1.098 0.192
H19 0.530 0.976 -1.133
H20 -1.086 1.195 1.486
H21 0.860 2.462 2.252
H22 1.701 2.162 0.632
H23 -0.524 3.189 -1.964
H24 -1.338 3.373 -0.375
H25 -2.278 3.507 -1.888

## C=CN[C@@H](C(=O)O)P(C)C

1380 meV higher:
atom x y z
C1 -2.964 -0.102 -1.177
C2 -2.465 0.591 -0.279
N3 -1.322 0.860 0.348
C4 -0.365 -0.202 0.093
C5 0.276 -0.056 -1.273
O6 0.833 -0.961 -1.836
O7 0.238 1.181 -1.784
P8 0.926 -0.184 1.454
C9 1.753 -1.779 1.114
C10 2.180 0.971 0.775
H11 -3.975 -0.076 -1.548
H12 -2.277 -0.796 -1.639
H13 -3.324 1.421 0.230
H14 -1.332 1.151 1.314
H15 -0.828 -1.193 0.130
H16 -0.316 1.706 -1.182
H17 2.034 -1.874 0.066
H18 2.642 -1.836 1.741
H19 1.093 -2.600 1.388
H20 1.774 1.979 0.720
H21 3.019 0.988 1.472
H22 2.543 0.671 -0.208

Relaxed:
atom x y z
C1 -2.964 -0.102 -1.177
C2 -2.609 0.729 -0.194
N3 -1.322 0.860 0.348
C4 -0.365 -0.202 0.093
C5 0.276 -0.056 -1.273
O6 0.833 -0.961 -1.836
O7 0.238 1.181 -1.784
P8 0.926 -0.184 1.454
C9 1.753 -1.779 1.114
C10 2.180 0.971 0.775
H11 -3.975 -0.076 -1.548
H12 -2.277 -0.796 -1.639
H13 -3.324 1.421 0.230
H14 -1.332 1.151 1.314
H15 -0.828 -1.193 0.130
H16 -0.316 1.706 -1.182
H17 2.034 -1.874 0.066
H18 2.642 -1.836 1.741
H19 1.093 -2.600 1.388
H20 1.774 1.979 0.720
H21 3.019 0.988 1.472
H22 2.543 0.671 -0.208